Computed enthalpies of isomers of C8H17N (isolated molecules, 298.15 K, ±1.7 kJ/mol)

isomer: relative enthalpy (kJ/mol)
CC(C)N1CC[C@@H](C)C1: 21
CC(C)N1CCCCC1: 15
CCN1CCC(C)CC1: 8
CC(C)C1CCNCC1: 0
CCC1CCN(C)CC1: 12